Conformers, computed (isolated molecules, atoms numbered as in the SMILES, hydrogens last, ±0.4 kJ/mol)

O=[N+]([O-])c1cnc(S)cn1:

conformer: shape | ΔE (kJ/mol)
1: O1-N2-C4-C5 -180°; N6-C7-S8-H12 0° | 0.00
2: O1-N2-C4-C5 175°; N6-C7-S8-H12 180° | 2.92

13
O=[N+]([O-])c1cnc(S)cn1 conformer 1, 0.00 kJ/mol
O 1.928 1.682 2.123
N 1.154 1.905 1.216
O 0.841 3.011 0.792
C 0.516 0.753 0.546
C -0.366 0.975 -0.497
N -0.954 -0.055 -1.109
C -0.646 -1.271 -0.666
S -1.382 -2.668 -1.420
C 0.256 -1.466 0.395
N 0.837 -0.443 1.000
H -0.599 1.971 -0.838
H -2.085 -1.935 -2.290
H 0.501 -2.459 0.747

13
O=[N+]([O-])c1cnc(S)cn1 conformer 2, 2.92 kJ/mol
O -2.494 2.090 -0.291
N -2.279 1.072 0.333
O -3.054 0.525 1.109
C -0.967 0.416 0.164
C -0.649 -0.686 0.939
N 0.539 -1.277 0.807
C 1.371 -0.762 -0.095
S 2.918 -1.570 -0.223
C 1.017 0.351 -0.875
N -0.159 0.941 -0.737
H -1.341 -1.087 1.663
H 3.404 -0.775 -1.183
H 1.694 0.763 -1.612

C#CCNC(=O)Cc1ccc(N)cc1:

1: C2-C3-N4-C5 -142°; C3-N4-C5-O6 -2°; N4-C5-C7-C8 1°; C5-C7-C8-C9 92°; C10-C11-N12-H23 27° | 0.00
2: C2-C3-N4-C5 -162°; C3-N4-C5-O6 0°; N4-C5-C7-C8 5°; C5-C7-C8-C9 89°; C10-C11-N12-H23 -157° | 0.01
3: C2-C3-N4-C5 140°; C3-N4-C5-O6 2°; N4-C5-C7-C8 -3°; C5-C7-C8-C9 83°; C10-C11-N12-H23 156° | 0.13
4: C2-C3-N4-C5 121°; C3-N4-C5-O6 5°; N4-C5-C7-C8 1°; C5-C7-C8-C9 -95°; C10-C11-N12-H23 -26° | 0.18
5: C2-C3-N4-C5 139°; C3-N4-C5-O6 2°; N4-C5-C7-C8 0°; C5-C7-C8-C9 88°; C10-C11-N12-H23 -26° | 0.28

CC(=O)c1c(O)ncnc1C#COCCC(=O)OC(=O)O:

1: C1-C2-C4-C5 50°; C4-C5-O6-H25 178°; C12-O13-C14-C15 38°; O13-C14-C15-C16 65°; C14-C15-C16-O17 -5°; hydrogen bond O21-H···O3 1.72 Å | 0.00
2: C1-C2-C4-C5 178°; C4-C5-O6-H25 0°; C12-O13-C14-C15 -178°; O13-C14-C15-C16 70°; C14-C15-C16-O17 21°; hydrogen bond O6-H···O3 1.62 Å | 4.32
3: C1-C2-C4-C5 -177°; C4-C5-O6-H25 0°; C12-O13-C14-C15 66°; O13-C14-C15-C16 55°; C14-C15-C16-O17 -131°; hydrogen bond O6-H···O3 1.62 Å | 5.50
4: C1-C2-C4-C5 33°; C4-C5-O6-H25 179°; C12-O13-C14-C15 -179°; O13-C14-C15-C16 -69°; C14-C15-C16-O17 -22°; hydrogen bond O21-H···O17 1.67 Å | 10.59
5: C1-C2-C4-C5 -179°; C4-C5-O6-H25 0°; C12-O13-C14-C15 -176°; O13-C14-C15-C16 -177°; C14-C15-C16-O17 129°; hydrogen bond O6-H···O3 1.62 Å | 11.90

COC(=O)c1nc(CN)ns1:

1: C1-O2-C3-O4 0°; O2-C3-C5-N6 -2°; N6-C7-C8-N9 -53°; C7-C8-N9-H17 -62° | 0.00
2: C1-O2-C3-O4 0°; O2-C3-C5-N6 180°; N6-C7-C8-N9 -60°; C7-C8-N9-H17 -61° | 1.95
3: C1-O2-C3-O4 0°; O2-C3-C5-N6 0°; N6-C7-C8-N9 -50°; C7-C8-N9-H17 57° | 3.92
4: C1-O2-C3-O4 0°; O2-C3-C5-N6 -179°; N6-C7-C8-N9 50°; C7-C8-N9-H17 -176° | 5.65

18
COC(=O)c1nc(CN)ns1 conformer 1, 0.00 kJ/mol
C -2.842 -2.377 0.206
O -1.821 -1.373 0.091
C -0.996 -1.321 1.128
O -1.056 -2.022 2.108
C 0.055 -0.282 0.973
N 0.231 0.509 -0.052
C 1.311 1.309 0.207
C 1.748 2.312 -0.822
N 1.981 1.751 -2.145
N 1.947 1.164 1.353
S 1.204 -0.025 2.209
H -3.438 -2.204 1.098
H -2.389 -3.363 0.261
H -3.444 -2.276 -0.688
H 2.654 2.797 -0.465
H 0.975 3.076 -0.907
H 2.727 1.069 -2.105
H 1.152 1.256 -2.450

18
COC(=O)c1nc(CN)ns1 conformer 2, 1.95 kJ/mol
C 3.419 1.902 1.000
O 2.500 1.155 0.190
C 1.269 1.049 0.708
O 0.917 1.518 1.753
C 0.401 0.257 -0.207
N -0.853 -0.011 0.039
C -1.349 -0.750 -0.999
C -2.773 -1.221 -0.954
N -3.081 -2.072 0.188
N -0.547 -1.055 -2.001
S 0.928 -0.405 -1.692
H 4.360 1.881 0.465
H 3.516 1.437 1.977
H 3.063 2.921 1.120
H -2.987 -1.758 -1.875
H -3.424 -0.349 -0.915
H -2.515 -2.910 0.159
H -2.845 -1.588 1.045

18
COC(=O)c1nc(CN)ns1 conformer 3, 3.92 kJ/mol
C 3.268 -0.308 1.738
O 2.005 -0.258 1.057
C 1.182 0.675 1.515
O 1.423 1.440 2.417
C -0.116 0.700 0.795
N -0.484 -0.079 -0.189
C -1.749 0.277 -0.564
C -2.422 -0.473 -1.667
N -1.520 -0.560 -2.811
N -2.347 1.263 0.074
S -1.324 1.826 1.226
H 3.115 -0.513 2.794
H 3.790 0.638 1.627
H 3.818 -1.112 1.263
H -3.319 0.072 -1.949
H -2.730 -1.447 -1.268
H -0.658 -1.006 -2.524
H -1.931 -1.135 -3.533

18
COC(=O)c1nc(CN)ns1 conformer 4, 5.65 kJ/mol
C 0.691 3.938 -0.734
O -0.075 2.765 -0.426
C 0.629 1.625 -0.448
O 1.799 1.540 -0.694
C -0.260 0.475 -0.127
N 0.155 -0.762 -0.055
C -0.911 -1.557 0.253
C -0.705 -3.032 0.383
N 0.422 -3.281 1.276
N -2.096 -1.001 0.413
S -1.935 0.614 0.179
H -0.004 4.765 -0.665
H 1.103 3.860 -1.736
H 1.502 4.051 -0.020
H -0.571 -3.438 -0.627
H -1.609 -3.466 0.802
H 0.618 -4.272 1.316
H 1.247 -2.824 0.908

CS[N@@]1C[C@@H]1C(F)F:

1: C1-S2-N3-C4 -162°; C4-C5-C6-F7 -154° | 0.00
2: C1-S2-N3-C4 105°; C4-C5-C6-F7 -16° | 3.95
3: C1-S2-N3-C4 -166°; C4-C5-C6-F7 -143° | 6.27

15
CS[N@@]1C[C@@H]1C(F)F conformer 1, 0.00 kJ/mol
C -1.969 1.597 -0.138
S -1.970 -0.182 -0.324
N -0.484 -0.474 0.511
C 0.090 -1.791 0.215
C 0.699 -0.573 -0.357
C 1.931 0.007 0.247
F 1.985 1.341 -0.008
F 3.033 -0.548 -0.320
H -1.106 2.033 -0.637
H -1.968 1.861 0.916
H -2.881 1.961 -0.607
H 0.545 -2.283 1.062
H -0.448 -2.431 -0.471
H 0.565 -0.383 -1.415
H 1.979 -0.136 1.325

15
CS[N@@]1C[C@@H]1C(F)F conformer 2, 3.95 kJ/mol
C -2.197 -1.467 1.017
S -1.096 -1.389 -0.390
N -0.240 0.037 0.081
C 1.127 -0.176 0.597
C 0.906 0.300 -0.784
C 1.091 1.737 -1.166
F 1.122 2.530 -0.070
F 2.286 1.875 -1.800
H -2.769 -0.546 1.091
H -2.870 -2.303 0.837
H -1.643 -1.644 1.936
H 1.452 -1.200 0.717
H 1.424 0.532 1.356
H 1.099 -0.394 -1.593
H 0.308 2.106 -1.827

15
CS[N@@]1C[C@@H]1C(F)F conformer 3, 6.27 kJ/mol
C -2.261 0.600 1.024
S -0.979 -0.475 1.659
N 0.317 0.175 0.716
C 1.510 -0.677 0.722
C 0.653 -0.603 -0.481
C 1.046 0.196 -1.682
F -0.057 0.783 -2.220
F 1.910 1.184 -1.356
H -2.001 1.637 1.214
H -2.407 0.436 -0.041
H -3.174 0.344 1.559
H 1.470 -1.596 1.292
H 2.441 -0.131 0.752
H 0.025 -1.458 -0.702
H 1.507 -0.416 -2.457

CS[N@@]1C[C@H]1C(F)F:

1: C1-S2-N3-C4 -167°; C4-C5-C6-F7 -94° | 0.00
2: C1-S2-N3-C4 145°; C4-C5-C6-F7 12° | 5.70
3: C1-S2-N3-C4 -171°; C4-C5-C6-F7 135° | 13.29

15
CS[N@@]1C[C@H]1C(F)F conformer 1, 0.00 kJ/mol
C 0.649 0.428 -2.325
S -0.605 -0.507 -1.456
N -0.860 0.624 -0.167
C -1.635 0.073 0.947
C -0.198 0.370 1.127
C 0.767 -0.755 1.296
F 0.949 -0.985 2.624
F 1.979 -0.398 0.789
H 0.869 -0.126 -3.235
H 1.551 0.511 -1.724
H 0.264 1.412 -2.579
H -1.914 -0.973 0.889
H -2.383 0.734 1.359
H 0.104 1.275 1.636
H 0.461 -1.681 0.818

15
CS[N@@]1C[C@H]1C(F)F conformer 2, 5.70 kJ/mol
C -1.895 -1.653 -1.078
S -1.406 -0.082 -0.368
N 0.299 -0.300 -0.544
C 1.116 0.874 -0.855
C 1.190 0.242 0.483
C 0.633 0.945 1.686
F -0.121 2.016 1.334
F 1.669 1.409 2.434
H -2.984 -1.661 -1.068
H -1.520 -2.480 -0.483
H -1.541 -1.731 -2.102
H 0.611 1.827 -0.918
H 1.907 0.700 -1.570
H 2.022 -0.404 0.734
H 0.020 0.300 2.315

15
CS[N@@]1C[C@H]1C(F)F conformer 3, 13.29 kJ/mol
C 1.490 1.977 -0.058
S 1.361 0.382 -0.855
N -0.369 0.318 -0.914
C -0.918 -0.974 -1.325
C -1.106 -0.499 0.065
C -0.466 -1.202 1.224
F 0.087 -0.291 2.074
F 0.513 -2.058 0.852
H 2.552 2.216 -0.025
H 1.103 1.928 0.957
H 0.963 2.732 -0.636
H -0.219 -1.789 -1.461
H -1.735 -0.923 -2.029
H -2.052 -0.049 0.339
H -1.205 -1.768 1.792